Conformers, calculated (gas phase, atoms numbered as in the SMILES, hydrogens last, from a machine-learned potential, ±0.4 kJ/mol)

CC/N=C/CSC

| conformer | shape | relative energy (kJ/mol) |
| --- | --- | --- |
| 1 | C1-C2-N3-C4 -117°; N3-C4-C5-S6 -107°; C4-C5-S6-C7 69° | 0.00 |
| 2 | C1-C2-N3-C4 -119°; N3-C4-C5-S6 121°; C4-C5-S6-C7 81° | 9.57 |
| 3 | C1-C2-N3-C4 121°; N3-C4-C5-S6 118°; C4-C5-S6-C7 169° | 10.08 |
| 4 | C1-C2-N3-C4 119°; N3-C4-C5-S6 -119°; C4-C5-S6-C7 -166° | 10.36 |

CC/N=C\CSC

| conformer | shape | relative energy (kJ/mol) |
| --- | --- | --- |
| 1 | C1-C2-N3-C4 91°; N3-C4-C5-S6 114°; C4-C5-S6-C7 -65° | 0.00 |
| 2 | C1-C2-N3-C4 137°; N3-C4-C5-S6 -110°; C4-C5-S6-C7 65° | 0.03 |
| 3 | C1-C2-N3-C4 177°; N3-C4-C5-S6 115°; C4-C5-S6-C7 -64° | 1.05 |

C[C@@H](CO)CCl

| conformer | shape | relative energy (kJ/mol) |
| --- | --- | --- |
| 1 | C1-C2-C3-O4 -175°; C2-C3-O4-H13 -172°; C1-C2-C5-Cl6 -61° | 0.00 |
| 2 | C1-C2-C3-O4 60°; C2-C3-O4-H13 170°; C1-C2-C5-Cl6 173° | 0.95 |
| 3 | C1-C2-C3-O4 -177°; C2-C3-O4-H13 179°; C1-C2-C5-Cl6 64° | 2.61 |
| 4 | C1-C2-C3-O4 -60°; C2-C3-O4-H13 -172°; C1-C2-C5-Cl6 174° | 4.08 |
| 5 | C1-C2-C3-O4 64°; C2-C3-O4-H13 -178°; C1-C2-C5-Cl6 66° | 4.12 |